Tautomeric equilibria (calculated, gas phase, 298.15 K, from a machine-learned potential, ±0.5 kcal/mol):

| tautomer A | tautomer B | ΔH (A to B) (kcal/mol) | ΔG (A to B) (kcal/mol) |
| --- | --- | --- | --- |
| C=C(C)c1cc(C(N)=O)on1 | C=C(C)c1cc(C(=N)O)on1 | 12.2 | 12.6 |
| NCCC(C=O)C(=O)NCN | NCCC(=CO)C(=O)NCN | -0.5 | -0.3 |
| NCCC(C=O)C(=O)NCN | NCCC(C=O)C(O)=NCN | 14.8 | 14.2 |
| NCCC(C=O)C(=O)NCN | NCCC(C=O)=C(O)NCN | 9.0 | 9.6 |
| NCCC(C=O)C(=O)NCN | NCCC(=CO)C(O)=NCN | 11.5 | 12.0 |
| CSC(=O)CC(C)=O | C=C(O)C=C(O)SC | 24.6 | 25.5 |
| CSC(=O)CC(C)=O | C=C(O)CC(=O)SC | 9.5 | 10.4 |
| CSC(=O)CC(C)=O | CSC(=O)C=C(C)O | -3.0 | -1.9 |
| CSC(=O)CC(C)=O | CSC(O)=CC(C)=O | 3.1 | 3.8 |
| CNc1ccc(NN)cn1 | CN=c1ccc(NN)c[nH]1 | 14.8 | 15.0 |
| COC1CCCC(C(N)=O)O1 | COC1CCCC(=C(N)O)O1 | 26.3 | 26.0 |
| COC1CCCC(C(N)=O)O1 | COC1CCCC(C(=N)O)O1 | 12.4 | 12.7 |